## Bond lengths and angles (calculated, gas phase, atoms numbered as in the SMILES, hydrogens last)

### C[C@@H]1CCc2c([C@H](N(C(=O)O)C3CCCC3)P(C)C)cnnc21

bond: length (Å)
- C1-C2: 1.518
- C2-C3: 1.540
- C3-C4: 1.540
- C4-C5: 1.502
- C5:C6: 1.377
- C6-C7: 1.512
- C7-N8: 1.465
- N8-C9: 1.352
- C9=O10: 1.217
- C9-O11: 1.357
- N8-C12: 1.467
- C12-C13: 1.552
- C13-C14: 1.533
- C14-C15: 1.530
- C15-C16: 1.526
- C7-P17: 1.870
- P17-C18: 1.837
- P17-C19: 1.834
- C6:C20: 1.404
- C20:N21: 1.330
- N21:N22: 1.340
- N22:C23: 1.322
- C23-C2: 1.509
- C23:C5: 1.400
- C16-C12: 1.537

angle: value (degrees)
- C1-C2-C3: 114.8
- C1-C2-C23: 114.1
- C3-C2-C23: 101.6
- C2-C3-C4: 105.8
- C3-C4-C5: 102.3
- C4-C5-C6: 132.2
- C4-C5-C23: 110.1
- C6-C5-C23: 117.7
- C5-C6-C7: 121.6
- C5-C6-C20: 114.7
- C7-C6-C20: 123.7
- C6-C7-N8: 110.4
- C6-C7-P17: 114.4
- N8-C7-P17: 109.9

### C#CC[C@@H](F)c1ccncc1

bond: length (Å)
- C1#C2: 1.204
- C2-C3: 1.459
- C3-C4: 1.528
- C4-F5: 1.388
- C4-C6: 1.501
- C6:C7: 1.389
- C7:C8: 1.389
- C8:N9: 1.335
- N9:C10: 1.336
- C10:C11: 1.389
- C11:C6: 1.390

angle: value (degrees)
- C1-C2-C3: 178.6
- C2-C3-C4: 112.2
- C3-C4-F5: 106.6
- C3-C4-C6: 113.0
- F5-C4-C6: 109.4
- C4-C6-C7: 120.9
- C4-C6-C11: 121.0
- C7-C6-C11: 118.0
- C6-C7-C8: 118.8
- C7-C8-N9: 123.8
- C8-N9-C10: 116.7
- N9-C10-C11: 123.9
- C10-C11-C6: 118.7

### O=C(Cc1cc[nH]c1)[C@@H]1CCON1[C@@H](O)[C@H]1CCSC1

bond: length (Å)
- O1=C2: 1.209
- C2-C3: 1.519
- C3-C4: 1.503
- C4:C5: 1.423
- C5:C6: 1.374
- C6:N7: 1.367
- N7:C8: 1.369
- C2-C9: 1.520
- C9-C10: 1.546
- C10-C11: 1.519
- C11-O12: 1.412
- O12-N13: 1.461
- N13-C14: 1.453
- C14-O15: 1.418
- C14-C16: 1.521
- C16-C17: 1.528
- C17-C18: 1.527
- C18-S19: 1.827
- S19-C20: 1.823
- C8:C4: 1.376
- N13-C9: 1.474
- C20-C16: 1.527

angle: value (degrees)
- O1-C2-C3: 120.9
- O1-C2-C9: 123.8
- C3-C2-C9: 115.3
- C2-C3-C4: 110.5
- C3-C4-C5: 126.3
- C3-C4-C8: 126.6
- C5-C4-C8: 107.1
- C4-C5-C6: 107.5
- C5-C6-N7: 107.6
- C6-N7-C8: 110.0
- N7-C8-C4: 107.8
- C2-C9-C10: 111.0
- C2-C9-N13: 112.2
- C10-C9-N13: 105.2

### O=C(Cc1cc[nH]c1)[C@@H]1CCON1[C@H](O)[C@H]1CCSC1

bond: length (Å)
- O1=C2: 1.209
- C2-C3: 1.516
- C3-C4: 1.497
- C4:C5: 1.425
- C5:C6: 1.373
- C6:N7: 1.369
- N7:C8: 1.369
- C2-C9: 1.530
- C9-C10: 1.534
- C10-C11: 1.518
- C11-O12: 1.415
- O12-N13: 1.460
- N13-C14: 1.453
- C14-O15: 1.416
- C14-C16: 1.521
- C16-C17: 1.525
- C17-C18: 1.520
- C18-S19: 1.823
- S19-C20: 1.826
- C8:C4: 1.375
- N13-C9: 1.491
- C20-C16: 1.527

angle: value (degrees)
- O1-C2-C3: 122.2
- O1-C2-C9: 120.6
- C3-C2-C9: 117.2
- C2-C3-C4: 111.0
- C3-C4-C5: 126.0
- C3-C4-C8: 126.9
- C5-C4-C8: 107.0
- C4-C5-C6: 107.5
- C5-C6-N7: 107.8
- C6-N7-C8: 109.8
- N7-C8-C4: 108.0
- C2-C9-C10: 111.0
- C2-C9-N13: 108.0
- C10-C9-N13: 104.9

### C[C@@H]([C@H]1CCCNC1)[C@H](C(=O)c1cnc[nH]1)n1nncc1O

bond: length (Å)
- C1-C2: 1.525
- C2-C3: 1.525
- C3-C4: 1.527
- C4-C5: 1.531
- C5-C6: 1.524
- C6-N7: 1.470
- N7-C8: 1.467
- C2-C9: 1.548
- C9-C10: 1.532
- C10=O11: 1.219
- C10-C12: 1.457
- C12:C13: 1.382
- C13:N14: 1.365
- N14:C15: 1.320
- C15:N16: 1.347
- C9-N17: 1.453
- N17:N18: 1.351
- N18:N19: 1.302
- N19:C20: 1.359
- C20:C21: 1.371
- C21-O22: 1.346
- C8-C3: 1.526
- N16:C12: 1.375
- C21:N17: 1.360

angle: value (degrees)
- C1-C2-C3: 114.8
- C1-C2-C9: 113.0
- C3-C2-C9: 112.7
- C2-C3-C4: 115.6
- C2-C3-C8: 116.4
- C4-C3-C8: 107.7
- C3-C4-C5: 107.7
- C4-C5-C6: 112.1
- C5-C6-N7: 111.2
- C6-N7-C8: 109.9
- N7-C8-C3: 106.4
- C2-C9-C10: 119.5
- C2-C9-N17: 111.6
- C10-C9-N17: 109.6

### [N-]=[N+]=CC(=O)CCl

bond: length (Å)
- N1=N2: 1.123
- N2=C3: 1.316
- C3-C4: 1.439
- C4=O5: 1.219
- C4-C6: 1.519
- C6-Cl7: 1.778

angle: value (degrees)
- N1-N2-C3: 176.4
- N2-C3-C4: 115.0
- C3-C4-O5: 123.7
- C3-C4-C6: 118.8
- O5-C4-C6: 117.4
- C4-C6-Cl7: 115.8